Isomers (computed, isolated molecules, 298.15 K)

**C11H14N2 (±0.2 kcal/mol)**

isomer: enthalpy above the lowest of these (kcal/mol)
C=CCC/N=C/c1ccc(N)cc1: 0.0
C=CCC/N=C\c1ccc(N)cc1: 5.9

**C14H20FN3OS (±0.3 kcal/mol)**

O=C(N[C@@H]1C[C@H](F)CCCS1)n1cnc2c1CCCC2: 0.0
O=C(N[C@@H]1C[C@@H](F)CCCS1)n1cnc2c1CCCC2: 1.3

**C10H10O5 (±0.2 kcal/mol)**

CC(=O)O[C@@H]1C(=O)OC[C@H]1c1ccco1: 0.0
CC(=O)O[C@@H]1C(=O)OC[C@@H]1c1ccco1: 0.7

**C9H10O4 (±0.6 kcal/mol)**

CCC(=O)OC(=O)Cc1ccco1: 0.0
C#CCC(=O)OC(=O)CCC(C)=O: 28.3
CC#CCC(=O)OC(=O)C[C@@H]1CO1: 54.8

**C9H14O3 (±0.2 kcal/mol)**

O=C(O)C/C=C/[C@@H](O)C1CCC1: 0.0
O=C(O)C/C=C\[C@@H](O)C1CCC1: 0.4

**C6H17BO4Si (±0.5 kcal/mol)**

C[Si](C)(C)C[C@@H](O)[C@H](O)B(O)O: 0.0
C[Si](C)(C)[C@@H](O)[C@@H](O)CB(O)O: 1.1
C[Si](C)(C)COCOCB(O)O: 18.7